# Computed bond dissociation enthalpy by substituent (isolated molecules, 298.15 K, ±0.5 kcal/mol)

substituent: molecule; product; bond dissociation enthalpy (kcal/mol)
bromo: CSCC(O)CBr; CSC[CH]CBr + [OH]; 93.4
tert-butyl: CSCC(O)CC(C)(C)C; CSC[CH]CC(C)(C)C + [OH]; 94.5
nitro: CSCC(O)C[N+](=O)[O-]; CSC[CH]C[N+](=O)[O-] + [OH]; 94.7
fluoro: CSCC(O)CF; CSC[CH]CF + [OH]; 96.1
cyano: CSCC(O)CC#N; CSC[CH]CC#N + [OH]; 97.2

benzyl: CS(=O)(=O)c1ncccc1Cc1ccccc1; CS(=O)(=O)c1n[c]ccc1Cc1ccccc1 + [H]; 108.7
ethyl: CCc1cccnc1S(C)(=O)=O; CCc1cc[c]nc1S(C)(=O)=O + [H]; 108.8
mercapto: CS(=O)(=O)c1ncccc1S; CS(=O)(=O)c1n[c]ccc1S + [H]; 109.2
bromo: CS(=O)(=O)c1ncccc1Br; CS(=O)(=O)c1n[c]ccc1Br + [H]; 109.3
acetamido: CC(=O)Nc1cccnc1S(C)(=O)=O; CC(=O)Nc1cc[c]nc1S(C)(=O)=O + [H]; 109.4

formyl: C#Cc1cccc2cc(C=O)[nH]c12; C#Cc1[c]ccc2cc(C=O)[nH]c12 + [H]; 114.3
bromo: C#Cc1cccc2cc(Br)[nH]c12; C#Cc1[c]ccc2cc(Br)[nH]c12 + [H]; 114.4
methylsulfonyl: C#Cc1cccc2cc(S(C)(=O)=O)[nH]c12; C#Cc1[c]ccc2cc(S(C)(=O)=O)[nH]c12 + [H]; 114.4
fluoro: C#Cc1cccc2cc(F)[nH]c12; C#Cc1[c]ccc2cc(F)[nH]c12 + [H]; 114.4
nitro: C#Cc1cccc2cc([N+](=O)[O-])[nH]c12; C#Cc1[c]ccc2cc([N+](=O)[O-])[nH]c12 + [H]; 114.5